Computed electron affinities of radicals (isolated molecules, 298.15 K, ±0.5 kcal/mol)

radical	anion	electron affinity (kcal/mol)
[CH2]C(=O)CC(=O)c1cccc(Br)c1	[CH2-]C(=O)CC(=O)c1cccc(Br)c1	56.8
CC(=O)[CH]C(=O)c1cccc(Br)c1	CC(=O)[CH-]C(=O)c1cccc(Br)c1	73.1
[NH]CC(=O)C=CCCl	[NH-]CC(=O)C=CCCl	40.0
N[CH]C(=O)C=CCCl	N[CH-]C(=O)C=CCCl	36.8